**Proton affinities of CC(=O)C(O)NC(=O)c1ccccc1, calculated (gas phase, 298.15 K, ±0.6 kcal/mol)**

| ion formed | atom | proton affinity (kcal/mol) |
| --- | --- | --- |
| CC(=O)C(O)NC(=[OH+])c1ccccc1 | O | 212.6 |